## Conformers, computed (gas phase, atoms numbered as in the SMILES, hydrogens last, ±0.4 kJ/mol)

### O=C(O[C@@]1(Br)CC[C@@H](/C=N\O)C1)c1ccccc1NO

conformer,shape,relative energy (kJ/mol)
1,O1-C2-O3-C4 2°; C2-O3-C4-Br5 -69°; C7-C8-C9-N10 -169°; C9-N10-O11-H27 179°; O1-C2-C13-C14 -176°; hydrogen bond N19-H···O1 1.94 Å,0.0
2,O1-C2-O3-C4 -1°; C2-O3-C4-Br5 -71°; C7-C8-C9-N10 -70°; C9-N10-O11-H27 -179°; O1-C2-C13-C14 -175°; hydrogen bond N19-H···O1 1.95 Å,0.0
3,O1-C2-O3-C4 2°; C2-O3-C4-Br5 70°; C7-C8-C9-N10 -165°; C9-N10-O11-H27 178°; O1-C2-C13-C14 172°; hydrogen bond N19-H···O1 1.95 Å,0.7
4,O1-C2-O3-C4 1°; C2-O3-C4-Br5 70°; C7-C8-C9-N10 -124°; C9-N10-O11-H27 -180°; O1-C2-C13-C14 173°; hydrogen bond N19-H···O1 1.95 Å,1.7
5,O1-C2-O3-C4 3°; C2-O3-C4-Br5 -70°; C7-C8-C9-N10 -171°; C9-N10-O11-H27 178°; O1-C2-C13-C14 -167°; hydrogen bond N19-H···O1 1.96 Å,4.4

### O=C(O[C@@]1(Br)CC[C@H](/C=N/O)C1)c1ccccc1NO

conformer,shape,relative energy (kJ/mol)
1,O1-C2-O3-C4 -2°; C2-O3-C4-Br5 -70°; C7-C8-C9-N10 122°; C9-N10-O11-H27 180°; O1-C2-C13-C14 170°; hydrogen bond N19-H···O1 1.96 Å,0.0
2,O1-C2-O3-C4 0°; C2-O3-C4-Br5 -71°; C7-C8-C9-N10 120°; C9-N10-O11-H27 180°; O1-C2-C13-C14 -176°; hydrogen bond N19-H···O1 1.94 Å,0.2
3,O1-C2-O3-C4 0°; C2-O3-C4-Br5 -67°; C7-C8-C9-N10 123°; C9-N10-O11-H27 180°; O1-C2-C13-C14 172°; hydrogen bond N19-H···O1 1.95 Å,0.7
4,O1-C2-O3-C4 2°; C2-O3-C4-Br5 71°; C7-C8-C9-N10 8°; C9-N10-O11-H27 178°; O1-C2-C13-C14 174°; hydrogen bond N19-H···O1 1.95 Å,2.1
5,O1-C2-O3-C4 3°; C2-O3-C4-Br5 70°; C7-C8-C9-N10 118°; C9-N10-O11-H27 -180°; O1-C2-C13-C14 -175°; hydrogen bond N19-H···O1 1.93 Å,5.0

### O=C(O[C@@]1(Br)CC[C@H](/C=N\O)C1)c1ccccc1NO

conformer,shape,relative energy (kJ/mol)
1,O1-C2-O3-C4 1°; C2-O3-C4-Br5 71°; C7-C8-C9-N10 75°; C9-N10-O11-H27 178°; O1-C2-C13-C14 175°; hydrogen bond N19-H···O1 1.95 Å,0.0
2,O1-C2-O3-C4 4°; C2-O3-C4-Br5 71°; C7-C8-C9-N10 139°; C9-N10-O11-H27 -179°; O1-C2-C13-C14 -170°; hydrogen bond N19-H···O1 1.96 Å,1.6
3,O1-C2-O3-C4 3°; C2-O3-C4-Br5 70°; C7-C8-C9-N10 75°; C9-N10-O11-H27 178°; O1-C2-C13-C14 -173°; hydrogen bond N19-H···O1 1.94 Å,8.0
4,O1-C2-O3-C4 3°; C2-O3-C4-Br5 69°; C7-C8-C9-N10 168°; C9-N10-O11-H27 -180°; O1-C2-C13-C14 -173°; hydrogen bond N19-H···O1 1.95 Å,8.5